# Weakest bonds of unstable molecules (calculated, gas phase, 298.15 K, from a machine-learned potential, ±0.6 kcal/mol)

molecule,weakest bond,bond dissociation enthalpy (kcal/mol)
O=[N+]([O-])Nc1ccc(C2CC2)cc1,N-N,33.9